Calculated geometry (gas phase, Å, at the energy minimum)

27
C13H12N2
H -0.760 2.059 3.072
H 0.958 2.136 -1.647
C 0.915 1.164 -1.171
C 2.186 0.904 2.380
C -2.243 -0.785 -1.355
H -2.674 -0.147 -2.114
C 1.481 0.020 -1.948
H -0.493 0.570 -2.753
C -3.058 -1.645 -0.631
C -0.873 -0.753 -1.099
H 3.073 0.606 2.924
H 1.916 -0.793 -1.385
C 2.156 0.820 0.992
H 3.020 0.458 0.451
N 1.165 1.339 3.120
C 0.064 1.714 2.461
C 1.007 1.211 0.313
H 1.954 0.219 -2.897
H 0.644 -1.643 0.165
C -0.402 -1.608 -0.103
C -1.299 -2.430 0.567
C -0.015 0.178 -1.867
H -0.943 -3.095 1.342
N -2.612 -2.466 0.323
H -4.122 -1.676 -0.827
C -0.061 1.671 1.079
H -0.986 1.973 0.607
SMILES: c1cc([C@H]2C[C@H]2c2ccncc2)ccn1

17
C4H4F3NO5
C 0.453 -1.613 -0.427
O 1.043 2.992 0.372
C -0.674 1.558 1.068
F 0.564 -3.346 -1.956
O -0.556 2.048 2.327
N -0.020 2.500 0.043
C 0.062 0.230 0.919
O -0.603 2.653 -1.013
H 1.523 -1.434 -0.499
C -0.051 -2.182 -1.731
H -1.712 1.494 0.759
H 0.291 1.753 2.685
H 0.249 -2.316 0.376
F -1.362 -2.406 -1.696
O 0.836 -0.167 1.745
O -0.248 -0.389 -0.217
F 0.202 -1.374 -2.755
SMILES: O=C(OCC(F)(F)F)[C@@H](O)[N+](=O)[O-]